Relaxed molecules, calculated positions (Å). Atoms in the order of the SMILES, hydrogens last

## C=C(/C=C/[C@@H]1CO1)S(C)(=O)=O

atom x y z
C1 0.786 -1.712 2.194
C2 0.302 -0.802 1.341
C3 0.852 -0.589 0.004
C4 0.562 0.406 -0.846
C5 1.190 0.502 -2.171
C6 1.325 1.798 -2.842
O7 0.310 0.880 -3.242
S8 -1.091 0.149 1.906
C9 -2.405 -0.414 0.870
O10 -1.390 -0.252 3.249
O11 -0.850 1.531 1.609
H12 1.641 -2.315 1.919
H13 0.344 -1.846 3.170
H14 1.577 -1.336 -0.300
H15 -0.135 1.189 -0.582
H16 1.890 -0.284 -2.433
H17 2.124 1.939 -3.558
H18 0.966 2.687 -2.338
H19 -3.276 0.169 1.162
H20 -2.571 -1.471 1.057
H21 -2.153 -0.229 -0.170

Double bonds: C1=C2, C3=C4, S8=O10, S8=O11

Angles: C1–C2–C3 123°, C1–C2–S8 116°, C3–C2–S8 120°, C2–C3–C4 127°, C3–C4–C5 122°, C4–C5–C6 121°, C4–C5–O7 115°, C6–C5–O7 59°, C5–C6–O7 60°, C5–O7–C6 62°, C2–S8–C9 103°, C2–S8–O10 108°, C2–S8–O11 109°, C9–S8–O10 108°, C9–S8–O11 108°, O10–S8–O11 120°

C3=C4 E: C2 and C5 on opposite sides

## O=C/N=C\C=C\C1CCC1

atom x y z
O1 -1.938 2.803 -2.915
C2 -1.010 3.393 -2.420
N3 -0.852 3.635 -1.057
C4 -0.584 2.697 -0.234
C5 -0.340 1.296 -0.550
C6 -0.022 0.420 0.411
C7 0.238 -1.022 0.198
C8 1.542 -1.635 0.774
C9 0.740 -2.907 1.122
C10 -0.541 -2.049 1.063
H11 -0.234 3.884 -3.026
H12 -0.517 2.970 0.818
H13 -0.435 0.977 -1.581
H14 0.050 0.776 1.437
H15 0.141 -1.274 -0.858
H16 2.394 -1.719 0.105
H17 1.845 -1.103 1.678
H18 0.970 -3.416 2.053
H19 0.769 -3.626 0.304
H20 -1.443 -2.480 0.636
H21 -0.774 -1.623 2.040

Double bonds: O1=C2, N3=C4, C5=C6

Angles: O1–C2–N3 125°, C2–N3–C4 122°, N3–C4–C5 127°, C4–C5–C6 121°, C5–C6–C7 125°, C6–C7–C8 119°, C6–C7–C10 118°, C8–C7–C10 87°, C7–C8–C9 88°, C8–C9–C10 88°, C7–C10–C9 88°

N3=C4 Z: C2 and C5 on the same side
C5=C6 E: C4 and C7 on opposite sides

## COC(=O)c1cc(C(N)=O)no1

atom x y z
C1 -2.974 2.707 -0.087
O2 -1.894 1.833 -0.446
C3 -1.421 1.111 0.567
O4 -1.827 1.141 1.699
C5 -0.305 0.234 0.153
C6 0.426 -0.646 0.880
C7 1.329 -1.169 -0.075
C8 2.384 -2.199 0.157
N9 3.114 -2.511 -0.934
O10 2.537 -2.687 1.259
N11 1.146 -0.642 -1.262
O12 0.109 0.252 -1.131
H13 -3.812 2.129 0.292
H14 -2.647 3.410 0.674
H15 -3.240 3.224 -1.001
H16 0.341 -0.889 1.921
H17 2.912 -2.086 -1.820
H18 3.823 -3.215 -0.853

Double bonds: C3=O4, C8=O10
Aromatic bonds: C5:C6, C5:O12, C6:C7, C7:N11, N11:O12

Angles: C1–O2–C3 114°, O2–C3–O4 126°, O2–C3–C5 112°, O4–C3–C5 122°, C3–C5–C6 130°, C3–C5–O12 119°, C6–C5–O12 111°, C5–C6–C7 103°, C6–C7–C8 127°, C6–C7–N11 112°, C8–C7–N11 121°, C7–C8–N9 115°, C7–C8–O10 120°, N9–C8–O10 125°, C7–N11–O12 106°, C5–O12–N11 108°